Computed proton affinities (isolated molecules, 298.15 K, ±0.5 kcal/mol)

**O=C(CCO)OCBr**

| ion formed | atom | proton affinity (kcal/mol) |
| --- | --- | --- |
| OCCC(=[OH+])OCBr | O | 201.7 |

**O=C(CCO)OC[N+](=O)[O-]**

| ion formed | atom | proton affinity (kcal/mol) |
| --- | --- | --- |
| O=[N+]([O-])COC(=[OH+])CCO | O | 196.5 |
| O=C(CC[OH2+])OC[N+](=O)[O-] | O | 194.1 |

**O=C(CCO)OCc1ccccc1**

| ion formed | atom | proton affinity (kcal/mol) |
| --- | --- | --- |
| OCCC(=[OH+])OCc1ccccc1 | O | 211.2 |
| O=C(CCO)[OH+]Cc1ccccc1 | O | 197.6 |

**O=C(CCc1ccccc1)OCCO**

| ion formed | atom | proton affinity (kcal/mol) |
| --- | --- | --- |
| O=C(CCc1ccccc1)OCC[OH2+] | O | 210.6 |
| OCCOC(=[OH+])CCc1ccccc1 | O | 207.2 |
| O=C(CCc1ccccc1)[OH+]CCO | O | 190.6 |

**O=C(CCc1ccccc1)OCO**

| ion formed | atom | proton affinity (kcal/mol) |
| --- | --- | --- |
| OCOC(=[OH+])CCc1ccccc1 | O | 204.6 |
| O=C(CCc1ccccc1)OC[OH2+] | O | 195.4 |
| O=C(CCc1ccccc1)[OH+]CO | O | 189.3 |

**O=C(CCc1ccccc1)OCS**

| ion formed | atom | proton affinity (kcal/mol) |
| --- | --- | --- |
| [OH+]=C(CCc1ccccc1)OCS | O | 205.3 |
| O=C(CCc1ccccc1)OC[SH2+] | S | 197.5 |
| O=C(CCc1ccccc1)[OH+]CS | O | 188.8 |

**O=C(CCc1ccccc1)OCc1ccccc1**

| ion formed | atom | proton affinity (kcal/mol) |
| --- | --- | --- |
| [OH+]=C(CCc1ccccc1)OCc1ccccc1 | O | 209.3 |
| O=C(CCc1ccccc1)[OH+]Cc1ccccc1 | O | 194.9 |

**O=C(CCl)OCCO**

| ion formed | atom | proton affinity (kcal/mol) |
| --- | --- | --- |
| OCCOC(=[OH+])CCl | O | 202.0 |
| O=C(CCl)[OH+]CCO | O | 183.5 |

**O=C(CCl)OCCc1ccccc1**

| ion formed | atom | proton affinity (kcal/mol) |
| --- | --- | --- |
| [OH+]=C(CCl)OCCc1ccccc1 | O | 202.7 |
| O=C(CCl)[OH+]CCc1ccccc1 | O | 186.1 |

**O=C(CCl)OC[N+](=O)[O-]**

| ion formed | atom | proton affinity (kcal/mol) |
| --- | --- | --- |
| O=[N+]([O-])COC(=[OH+])CCl | O | 182.5 |

**O=C(CF)OCC(F)(F)F**

| ion formed | atom | proton affinity (kcal/mol) |
| --- | --- | --- |
| [OH+]=C(CF)OCC(F)(F)F | O | 184.4 |
| O=C(CF)[OH+]CC(F)(F)F | O | 165.6 |

**O=C(CF)OCC1CC1**

| ion formed | atom | proton affinity (kcal/mol) |
| --- | --- | --- |
| [OH+]=C(CF)OCC1CC1 | O | 197.8 |
| O=C(CF)[OH+]CC1CC1 | O | 181.3 |